Conformers of C=C[C@H]([SiH3])O/C=C/O (calculated, isolated molecules, atoms numbered as in the SMILES, hydrogens last, machine-learned potential, ±0.1 kcal/mol)

conformer	shape	relative energy (kcal/mol)
1	C1-C2-C3-Si4 104°; C2-C3-O5-C6 -79°; C3-O5-C6-C7 -136°; C6-C7-O8-H18 -1°	0.00
2	C1-C2-C3-Si4 -94°; C2-C3-O5-C6 -73°; C3-O5-C6-C7 1°; C6-C7-O8-H18 3°	0.30
3	C1-C2-C3-Si4 -109°; C2-C3-O5-C6 -70°; C3-O5-C6-C7 -133°; C6-C7-O8-H18 0°	0.35
4	C1-C2-C3-Si4 -94°; C2-C3-O5-C6 -72°; C3-O5-C6-C7 -1°; C6-C7-O8-H18 -145°	0.65
5	C1-C2-C3-Si4 105°; C2-C3-O5-C6 -79°; C3-O5-C6-C7 -142°; C6-C7-O8-H18 -162°	0.66